## Conformers, calculated (isolated molecules, atoms numbered as in the SMILES, hydrogens last, ±0.4 kJ/mol)

### C[C@H]1C[C@@H]2SCNC[C@H]2C[C@H](S(=O)(=O)C2CCC2)[C@@H]1CO

conformer: shape | relative energy (kJ/mol)
1: C10-C11-S12-O13 -53°; C11-S12-C15-C16 166°; C11-C19-C20-O21 -49°; C19-C20-O21-H48 89°; C3 on C4 equatorial; C10 on C9 equatorial; hydrogen bond O21-H···O13 2.10 Å | 0.00
2: C10-C11-S12-O13 -55°; C11-S12-C15-C16 167°; C11-C19-C20-O21 81°; C19-C20-O21-H48 -70°; C3 on C4 equatorial; C10 on C9 equatorial; hydrogen bond O21-H···O13 1.91 Å | 4.54
3: C10-C11-S12-O13 -58°; C11-S12-C15-C16 -63°; C11-C19-C20-O21 80°; C19-C20-O21-H48 -67°; C3 on C4 equatorial; C10 on C9 equatorial; hydrogen bond O21-H···O13 1.91 Å | 5.07
4: C10-C11-S12-O13 -151°; C11-S12-C15-C16 -175°; C11-C19-C20-O21 59°; C19-C20-O21-H48 36°; C3 on C4 equatorial; C10 on C9 equatorial; hydrogen bond O21-H···O13 2.12 Å | 6.61
5: C10-C11-S12-O13 178°; C11-S12-C15-C16 164°; C11-C19-C20-O21 174°; C19-C20-O21-H48 -74°; C3 on C4 equatorial; C10 on C9 equatorial | 12.77

### C[S@](=O)[C@H]1CC[C@H]([SiH3])C1=O

1: C1-S2-C4-C5 167° | 0.00
2: C1-S2-C4-C5 167° | 5.26
3: C1-S2-C4-C5 76° | 6.97
4: C1-S2-C4-C5 65° | 7.29
5: C1-S2-C4-C5 -87° | 23.15

### C[S@](=O)[C@H]1CC[C@@H]([SiH3])C1=O

1: C1-S2-C4-C5 165° | 0.00
2: C1-S2-C4-C5 167° | 1.73
3: C1-S2-C4-C5 77° | 7.37
4: C1-S2-C4-C5 -90° | 19.05